Distorted molecules: calculated positions (Å) and forces (meV/Å, ±9); atoms in the order of the SMILES, hydrogens last

OC[C@H]1CC[C@@H](Cl)CC1

Energy above the relaxed shape: 374 meV

| atom | x (Å) | y (Å) | z (Å) | Fx (meV/Å) | Fy (meV/Å) | Fz (meV/Å) |
| --- | --- | --- | --- | --- | --- | --- |
| O1 | 2.863 | -0.507 | -1.154 | -508 | 40 | -124 |
| C2 | 2.040 | 0.590 | -0.741 | 911 | -235 | 1375 |
| C3 | 0.854 | 0.040 | 0.049 | 1014 | -2263 | -756 |
| C4 | 0.050 | 1.127 | 0.634 | 713 | 1913 | 1920 |
| C5 | -1.153 | 0.608 | 1.392 | 787 | -124 | 1265 |
| C6 | -1.995 | -0.260 | 0.560 | -2584 | -1715 | -530 |
| Cl7 | -2.887 | 0.699 | -0.705 | 101 | 243 | 1 |
| C8 | -1.244 | -1.368 | -0.151 | 504 | -1462 | 1220 |
| C9 | -0.028 | -0.854 | -0.883 | 523 | 591 | 685 |
| H10 | 3.578 | -0.161 | -1.683 | 103 | 56 | -79 |
| H11 | 1.682 | 1.179 | -1.576 | -23 | 167 | -326 |
| H12 | 2.676 | 1.219 | -0.062 | -733 | -123 | -538 |
| H13 | 1.277 | -0.662 | 0.834 | -424 | 888 | -577 |
| H14 | -0.278 | 1.805 | -0.154 | -38 | 111 | -19 |
| H15 | 0.697 | 1.747 | 1.374 | -991 | -862 | -1245 |
| H16 | -1.745 | 1.406 | 1.809 | -180 | 402 | 86 |
| H17 | -0.813 | -0.002 | 2.268 | -132 | 350 | -642 |
| H18 | -2.865 | -0.719 | 1.127 | 1203 | 617 | -428 |
| H19 | -1.900 | -1.981 | -0.802 | 260 | 530 | 375 |
| H20 | -0.884 | -2.063 | 0.682 | -436 | 683 | -928 |
| H21 | -0.373 | -0.235 | -1.691 | -65 | 321 | -654 |
| H22 | 0.581 | -1.655 | -1.284 | -6 | -129 | -84 |

N#CCBCN

Energy above the relaxed shape: 214 meV

| atom | x (Å) | y (Å) | z (Å) | Fx (meV/Å) | Fy (meV/Å) | Fz (meV/Å) |
| --- | --- | --- | --- | --- | --- | --- |
| N1 | -2.565 | -0.769 | 0.670 | -16 | 9 | -6 |
| C2 | -1.753 | 0.043 | 0.812 | 174 | -36 | 35 |
| C3 | -0.661 | 0.996 | 0.974 | 757 | -263 | 370 |
| B4 | 0.773 | 0.216 | 0.888 | -3016 | 84 | -3638 |
| C5 | 1.084 | -0.476 | -0.522 | 329 | 224 | 954 |
| N6 | 0.104 | -0.346 | -1.598 | -40 | 102 | 267 |
| H7 | -0.777 | 1.517 | 1.921 | -154 | 83 | 12 |
| H8 | -0.734 | 1.715 | 0.153 | 130 | -57 | 14 |
| H9 | 1.487 | 0.183 | 1.719 | 1788 | -83 | 2088 |
| H10 | 2.014 | 0.021 | -0.831 | 25 | -34 | -77 |
| H11 | 1.401 | -1.508 | -0.304 | 12 | -37 | -80 |
| H12 | -0.756 | -0.823 | -1.360 | -21 | 0 | 2 |
| H13 | 0.446 | -0.770 | -2.449 | 32 | 9 | 58 |